Tautomeric equilibria, computed (gas phase, 298.15 K, from a machine-learned potential, ±0.3 kcal/mol):

tautomer A: tautomer B; ΔH (A to B) (kcal/mol); ΔG (A to B) (kcal/mol)
CCC1C=C(O)N1: CCC1CC(=O)N1; -31.6; -31.8
CCC1CC(O)=N1: CCC1CC(=O)N1; -15.3; -15.7